**Reaction enthalpies from bond strengths, computed (gas phase, 298.15 K, bond dissociation enthalpies in kJ/mol, ±1.8 kJ/mol)**

CC(=O)N=CBr + [H][H] (hydrogen) → Br (hydrogen bromide) + C=NC(C)=O: ΔH -38.9 kJ/mol
  broken: Br-C in CC(=O)N=CBr 300.2, H-H in [H][H] (hydrogen) 435.4
  formed: Br-H in Br (hydrogen bromide) 364.7, C-H in C=NC(C)=O 409.8